# Calculated conformers (isolated molecules, atoms numbered as in the SMILES, hydrogens last, from a machine-learned potential, ±0.004 eV)

## CC(C)CBCC#N

conformer	shape	ΔE (eV)
1	C1-C2-C4-B5 171°; C2-C4-B5-C6 167°; C4-B5-C6-C7 3°	0.000
2	C1-C2-C4-B5 -62°; C2-C4-B5-C6 -179°; C4-B5-C6-C7 0°	0.021
3	C1-C2-C4-B5 179°; C2-C4-B5-C6 116°; C4-B5-C6-C7 -7°	0.031
4	C1-C2-C4-B5 174°; C2-C4-B5-C6 -75°; C4-B5-C6-C7 -3°	0.041
5	C1-C2-C4-B5 -56°; C2-C4-B5-C6 109°; C4-B5-C6-C7 -6°	0.074

## CC(C)CBCCO

conformer	shape	ΔE (eV)
1	C1-C2-C4-B5 171°; C2-C4-B5-C6 161°; C4-B5-C6-C7 136°; B5-C6-C7-O8 -57°; C6-C7-O8-H23 180°	0.000
2	C1-C2-C4-B5 65°; C2-C4-B5-C6 -158°; C4-B5-C6-C7 -14°; B5-C6-C7-O8 -62°; C6-C7-O8-H23 -177°	0.013
3	C1-C2-C4-B5 65°; C2-C4-B5-C6 -163°; C4-B5-C6-C7 3°; B5-C6-C7-O8 -179°; C6-C7-O8-H23 -180°	0.021
4	C1-C2-C4-B5 -62°; C2-C4-B5-C6 172°; C4-B5-C6-C7 132°; B5-C6-C7-O8 -55°; C6-C7-O8-H23 178°	0.027
5	C1-C2-C4-B5 64°; C2-C4-B5-C6 -157°; C4-B5-C6-C7 172°; B5-C6-C7-O8 -180°; C6-C7-O8-H23 -57°	0.047

## CC(C)CBO

conformer	shape	ΔE (eV)
1	C1-C2-C4-B5 -69°; C2-C4-B5-O6 -11°; C4-B5-O6-H17 -178°	0.000
2	C1-C2-C4-B5 174°; C2-C4-B5-O6 142°; C4-B5-O6-H17 178°	0.012
3	C1-C2-C4-B5 -61°; C2-C4-B5-O6 137°; C4-B5-O6-H17 -1°	0.029
4	C1-C2-C4-B5 -63°; C2-C4-B5-O6 -1°; C4-B5-O6-H17 -180°	0.044

## CC(C)CBc1cccs1

conformer	shape	ΔE (eV)
1	C1-C2-C4-B5 -174°; C2-C4-B5-C6 -142°; C4-B5-C6-C7 -177°	0.000
2	C1-C2-C4-B5 173°; C2-C4-B5-C6 143°; C4-B5-C6-C7 -4°	0.015
3	C1-C2-C4-B5 58°; C2-C4-B5-C6 80°; C4-B5-C6-C7 -176°	0.048